# Conformers, calculated (isolated molecules, atoms numbered as in the SMILES, hydrogens last, ±0.4 kJ/mol)

## C=C[C@@H](CC(C)=O)C[C@@H](C=C)C(N)=O

| conformer | shape | ΔE (kJ/mol) |
| --- | --- | --- |
| 1 | C1-C2-C3-C4 -9°; C2-C3-C4-C5 -160°; C3-C4-C5-C6 -162°; C2-C3-C8-C9 155°; C3-C8-C9-C10 174°; hydrogen bond N13-H···O7 2.04 Å | 0.0 |
| 2 | C1-C2-C3-C4 117°; C2-C3-C4-C5 -158°; C3-C4-C5-C6 -165°; C2-C3-C8-C9 162°; C3-C8-C9-C10 170°; hydrogen bond N13-H···O7 2.02 Å | 0.2 |
| 3 | C1-C2-C3-C4 109°; C2-C3-C4-C5 -71°; C3-C4-C5-C6 152°; C2-C3-C8-C9 61°; C3-C8-C9-C10 64° | 1.3 |
| 4 | C1-C2-C3-C4 -115°; C2-C3-C4-C5 -154°; C3-C4-C5-C6 -161°; C2-C3-C8-C9 162°; C3-C8-C9-C10 170°; hydrogen bond N13-H···O7 2.02 Å | 1.6 |
| 5 | C1-C2-C3-C4 123°; C2-C3-C4-C5 -56°; C3-C4-C5-C6 -57°; C2-C3-C8-C9 65°; C3-C8-C9-C10 65° | 5.8 |

## C=C[C@@H](CC(C)=O)C[C@H](C=C)C(N)=O

| conformer | shape | ΔE (kJ/mol) |
| --- | --- | --- |
| 1 | C1-C2-C3-C4 121°; C2-C3-C4-C5 -178°; C3-C4-C5-C6 56°; C2-C3-C8-C9 65°; C3-C8-C9-C10 -172° | 0.0 |
| 2 | C1-C2-C3-C4 113°; C2-C3-C4-C5 -167°; C3-C4-C5-C6 -167°; C2-C3-C8-C9 56°; C3-C8-C9-C10 49° | 6.6 |
| 3 | C1-C2-C3-C4 109°; C2-C3-C4-C5 -66°; C3-C4-C5-C6 119°; C2-C3-C8-C9 56°; C3-C8-C9-C10 48° | 7.0 |
| 4 | C1-C2-C3-C4 116°; C2-C3-C4-C5 69°; C3-C4-C5-C6 175°; C2-C3-C8-C9 -179°; C3-C8-C9-C10 -153° | 9.5 |
| 5 | C1-C2-C3-C4 117°; C2-C3-C4-C5 -154°; C3-C4-C5-C6 -164°; C2-C3-C8-C9 162°; C3-C8-C9-C10 -75° | 10.0 |